Geometry and vibrations (computed, isolated molecules, Å, at the energy minimum)

Cc1cnnc([C@H](C[N+](=O)[O-])c2nnc(S(N)(=O)=O)c(O)n2)n1, C9H10N8O5S

33
Cc1cnnc([C@H](C[N+](=O)[O-])c2nnc(S(N)(=O)=O)c(O)n2)n1 C9H10N8O5S
C -1.732 2.500 -2.619
C -2.246 1.198 -2.105
C -3.461 0.645 -2.525
N -3.908 -0.518 -2.072
N -3.162 -1.180 -1.193
C -2.009 -0.633 -0.812
C -1.217 -1.444 0.193
C -2.024 -1.537 1.473
N -1.373 -2.426 2.489
O -1.909 -2.472 3.580
O -0.371 -3.044 2.163
C 0.142 -0.835 0.401
N 1.070 -1.204 -0.486
N 2.261 -0.634 -0.376
C 2.479 0.238 0.588
S 4.091 0.981 0.573
N 5.157 -0.212 0.365
O 4.277 1.484 1.905
O 4.173 1.832 -0.558
C 1.487 0.562 1.542
O 1.671 1.380 2.558
N 0.297 0.009 1.418
N -1.510 0.537 -1.218
H -0.880 2.322 -3.274
H -2.497 3.036 -3.176
H -1.387 3.114 -1.790
H -4.096 1.150 -3.239
H -1.075 -2.439 -0.224
H -3.002 -1.968 1.281
H -2.135 -0.574 1.964
H 5.075 -0.658 -0.539
H 5.205 -0.859 1.139
H 2.610 1.648 2.577

Harmonic vibrations (cm^-1): 13, 22, 29, 38, 41, 54, 67, 74, 96, 150, 178, 189, 194, 201, 226, 235, 251, 278, 305, 344, 381, 397, 412, 430, 464, 476, 507, 523, 558, 564, 574, 577, 599, 629, 638, 655, 707, 716, 731, 752, 776, 790, 821, 852, 910, 919, 940, 973, 979, 1026, 1044, 1061, 1062, 1093, 1099, 1110, 1118, 1149, 1175, 1200, 1230, 1260, 1288, 1311, 1321, 1352, 1381, 1384, 1411, 1415, 1420, 1435, 1457, 1467, 1483, 1488, 1497, 1567, 1579, 1599, 1601, 1610, 1617, 3054, 3105, 3110, 3130, 3152, 3173, 3199, 3531, 3549, 3648
Zero-point energy: 599.3 kJ/mol
Entropy at 298.15 K (vibrations below 60 cm^-1 counted as 60): 635.8 J/(mol K)
Rotational constants (GHz): 0.341, 0.164, 0.125

Cc1cnnc(CCO)c1, C7H10N2O

20
Cc1cnnc(CCO)c1 C7H10N2O
C -0.038 -2.864 -1.641
C -0.374 -1.616 -0.885
C -1.702 -1.280 -0.589
N -2.066 -0.205 0.092
N -1.128 0.632 0.540
C 0.159 0.390 0.295
C 1.154 1.383 0.835
C 0.559 2.753 1.132
O -0.336 2.730 2.221
C 0.578 -0.736 -0.423
H 0.071 -3.704 -0.955
H 0.898 -2.752 -2.185
H -0.825 -3.115 -2.350
H -2.518 -1.908 -0.922
H 1.586 0.984 1.755
H 1.969 1.486 0.115
H 1.360 3.439 1.401
H 0.072 3.141 0.232
H -1.051 2.142 1.943
H 1.632 -0.897 -0.611

Harmonic vibrations (cm^-1): 22, 29, 150, 165, 200, 232, 279, 368, 424, 466, 523, 539, 614, 636, 744, 764, 868, 898, 918, 950, 978, 1013, 1047, 1067, 1077, 1109, 1122, 1184, 1208, 1228, 1267, 1307, 1373, 1403, 1419, 1421, 1452, 1460, 1474, 1495, 1498, 1512, 1590, 1650, 3012, 3034, 3047, 3080, 3099, 3118, 3139, 3176, 3179, 3726
Zero-point energy: 435.1 kJ/mol
Entropy at 298.15 K (vibrations below 60 cm^-1 counted as 60): 403.8 J/(mol K)
Rotational constants (GHz): 3.393, 0.792, 0.660